## Calculated enthalpies of isomers (isolated molecules, 298.15 K, ±0.3 kcal/mol)

### C5H6Cl2O

isomer: enthalpy above the lowest of these (kcal/mol)
- O=C1[C@H](Cl)CC[C@H]1Cl: 0.0
- O=C[C@H](Cl)/C=C/CCl: 20.2
- C=CO[C@H](Cl)/C=C\Cl: 34.4
- C=C(Cl)CO/C=C\Cl: 36.9

### C14H25NO2

- CC(C)(C/C=N/O)[C@H]1CC[C@@H]2CCCC[C@H]2O1: 0.0
- CC(C)(C/C=N/O)[C@H]1CC[C@H]2CCCC[C@H]2O1: 1.8
- CC(C)(C/C=N/O)[C@H]1CC[C@@H]2CCCC[C@@H]2O1: 3.8
- CC(C)(C/C=N/O)[C@H]1CC[C@H]2CCCC[C@@H]2O1: 5.9